Calculated tautomeric equilibria (gas phase, 298.15 K, ±1.9 to 4 kJ/mol):

| tautomer A | tautomer B | ΔH (A to B) (kJ/mol) | ΔG (A to B) (kJ/mol) | B at equilibrium (%) |
| --- | --- | --- | --- | --- |
| C#Cc1ncncc1N=C(O)c1c([N+](=O)[O-])nnc2cnoc12 | C#Cc1ncncc1NC(=O)c1c([N+](=O)[O-])nnc2cnoc12 | -49 | -49 | >99 |
| CC1=CC(=Cc2ccccc2)NC(N(C)C)=C1 | Cc1cc(Cc2ccccc2)nc(N(C)C)c1 | -85 | -88 | >99 |
| COC(O)=C(C)CC=CO | COC(=O)C(C)CCC=O | -145 | -143 | >99 |
| COC(O)=C(C)CCC=O | COC(=O)C(C)CCC=O | -114 | -109 | >99 |
| COC(=O)C(C)CC=CO | COC(=O)C(C)CCC=O | -22 | -26 | >99 |